# Acidities of CN(C)CNC(=O)C(N)N(C)C (computed, isolated molecules, 298.15 K, ±2 kJ/mol)

{"ion_formed": "CN(C)C[N-]C(=O)C(N)N(C)C", "atom": "N", "deprotonation_enthalpy_kj_per_mol": 1485}
{"ion_formed": "CN(C)CNC(=O)[C-](N)N(C)C", "atom": "C", "deprotonation_enthalpy_kj_per_mol": 1566}
{"ion_formed": "CN(C)CNC(=O)C([NH-])N(C)C", "atom": "N", "deprotonation_enthalpy_kj_per_mol": 1571}